# Vibrations, computed (isolated molecules, harmonic)

## CCCC(=N)c1ccc(C)cc1, C11H15N

Vibrational wavenumbers, cm⁻¹: 28, 41, 81, 108, 117, 126, 243, 252, 271, 294, 353, 380, 412, 458, 474, 568, 593, 649, 717, 753, 762, 816, 829, 859, 878, 913, 937, 970, 996, 1004, 1014, 1040, 1064, 1072, 1128, 1132, 1137, 1189, 1212, 1244, 1273, 1298, 1324, 1337, 1339, 1372, 1417, 1420, 1421, 1450, 1475, 1495, 1502, 1504, 1509, 1517, 1554, 1614, 1662, 1673, 3019, 3031, 3037, 3039, 3052, 3075, 3105, 3111, 3120, 3128, 3171, 3174, 3202, 3214, 3480
Zero-point energy: 6.399 eV
Entropy at 298.15 K (vibrations below 60 cm^-1 counted as 60): 460.0 J/(mol K)
Rotational constants (GHz): 2.600, 0.411, 0.358

## COC(=O)CNC(=O)NCCN, C6H13N3O3

Vibrational wavenumbers, cm⁻¹: 20, 24, 59, 64, 96, 144, 145, 157, 172, 231, 255, 288, 292, 347, 396, 471, 518, 578, 589, 594, 682, 763, 778, 832, 900, 917, 946, 1011, 1024, 1035, 1061, 1100, 1133, 1186, 1207, 1220, 1222, 1241, 1252, 1280, 1304, 1340, 1388, 1410, 1422, 1482, 1485, 1498, 1499, 1509, 1511, 1521, 1565, 1662, 1753, 1796, 3003, 3046, 3053, 3068, 3090, 3092, 3140, 3151, 3185, 3509, 3589, 3596, 3602
Zero-point energy: 5.734 eV
Entropy at 298.15 K (vibrations below 60 cm^-1 counted as 60): 495.3 J/(mol K)
Rotational constants (GHz): 2.736, 0.313, 0.295

## C[Si](C)(C)c1c(C#N)ccc2ccc(CN)nc12, C14H17N3Si

Vibrational wavenumbers, cm⁻¹: 30, 45, 64, 86, 98, 111, 120, 132, 138, 165, 196, 205, 213, 219, 226, 239, 249, 251, 305, 337, 377, 394, 422, 451, 458, 533, 538, 601, 610, 636, 660, 682, 685, 692, 696, 708, 761, 776, 782, 800, 819, 836, 860, 861, 869, 880, 911, 920, 980, 996, 1010, 1021, 1127, 1152, 1174, 1183, 1193, 1216, 1243, 1277, 1281, 1302, 1309, 1341, 1378, 1397, 1403, 1449, 1453, 1458, 1463, 1464, 1467, 1473, 1481, 1483, 1539, 1583, 1642, 1656, 1677, 2274, 3028, 3029, 3030, 3030, 3077, 3104, 3104, 3110, 3137, 3139, 3146, 3176, 3183, 3194, 3208, 3504, 3581
Zero-point energy: 7.623 eV
Entropy at 298.15 K (vibrations below 60 cm^-1 counted as 60): 590.0 J/(mol K)
Rotational constants (GHz): 0.540, 0.344, 0.226

## CN[C@H]1c2cccc(NC[Si](C)(C)C)c2[C@]2(CN)OCCC[C@@H]12, C18H31N3OSi

Vibrational wavenumbers, cm⁻¹: 21, 26, 45, 66, 81, 93, 98, 122, 124, 141, 151, 157, 160, 166, 173, 178, 194, 201, 226, 232, 235, 246, 259, 273, 283, 304, 324, 341, 359, 377, 385, 413, 491, 503, 529, 552, 565, 578, 592, 603, 632, 657, 677, 684, 689, 703, 716, 733, 740, 760, 763, 794, 801, 828, 832, 858, 866, 870, 884, 888, 889, 891, 907, 930, 941, 978, 978, 994, 1010, 1025, 1068, 1084, 1092, 1105, 1126, 1130, 1144, 1161, 1166, 1175, 1182, 1195, 1201, 1222, 1226, 1245, 1251, 1268, 1290, 1291, 1291, 1298, 1310, 1318, 1328, 1342, 1354, 1363, 1376, 1380, 1383, 1405, 1411, 1425, 1457, 1458, 1459, 1460, 1461, 1470, 1473, 1477, 1481, 1486, 1490, 1495, 1502, 1511, 1519, 1527, 1529, 1558, 1638, 1654, 1673, 2936, 2949, 2959, 3012, 3016, 3021, 3026, 3027, 3029, 3034, 3040, 3068, 3079, 3087, 3092, 3100, 3103, 3108, 3109, 3111, 3111, 3112, 3131, 3138, 3177, 3193, 3207, 3488, 3510, 3554, 3565
Zero-point energy: 12.848 eV
Entropy at 298.15 K (vibrations below 60 cm^-1 counted as 60): 699.1 J/(mol K)
Rotational constants (GHz): 0.390, 0.161, 0.131